Heats of reaction, computed (isolated molecules, 298.15 K, ±1.8 to 5 kJ/mol):

reaction,type,heat of reaction (kJ/mol),Gibbs energy of reaction (kJ/mol),log10 K
CN=NCC(F)F + ClCl -> CN=NCC(F)(F)Cl + Cl,chlorination of a saturated carbon,-121,-117,20.6
CN=NCC(F)F + ClCl -> CN=NC(Cl)C(F)F + Cl,chlorination of a saturated carbon,-110,-107,18.8
CN=NCC(F)F + C -> CC(F)F + CN=NC,exchange of groups with methane,2,-3,0.6
CN=NCC(F)F + C -> CCN=NC + FCF,exchange of groups with methane,28,21,-3.7
c1cc(CNC2CCCOC2)co1 + O[N+](=O)[O-] -> O=[N+]([O-])c1cocc1CNC1CCCOC1 + O,nitration of the aromatic ring with nitric acid,-120,-111,19.4
c1cc(CNC2CCCOC2)co1 + O[N+](=O)[O-] -> O=[N+]([O-])c1cc(CNC2CCCOC2)co1 + O,nitration of the aromatic ring with nitric acid,-106,-99,17.4
c1cc(CNC2CCCOC2)co1 + ClCl -> Clc1occc1CNC1CCCOC1 + Cl,chlorination of the aromatic ring,-115,-113,19.7
c1cc(CNC2CCCOC2)co1 + C -> CNC1CCCOC1 + Cc1ccoc1,exchange of groups with methane,16,4,-0.8
Cc1cscc1C(N)=O + O[N+](=O)[O-] -> Cc1csc([N+](=O)[O-])c1C(N)=O + O,nitration of the aromatic ring with nitric acid,-96,-90,15.8
Cc1cscc1C(N)=O + ClCl -> Cc1c(C(N)=O)csc1Cl + Cl,chlorination of the aromatic ring,-108,-106,18.6
Cc1cscc1C(N)=O + O -> Cc1cscc1C(=O)O + N,hydrolysis of the C(=O)-N bond,-2,-1,0.2
Cc1cscc1C(N)=O + C -> Cc1cscc1C + NC=O,exchange of groups with methane,33,23,-4.0
COC(=O)c1ccnc(C(C)(C)C)n1 + ClCl -> CC(C)(C)c1nccc(C(=O)OCCl)n1 + Cl,chlorination of a saturated carbon,-115,-112,19.6
COC(=O)c1ccnc(C(C)(C)C)n1 + ClCl -> COC(=O)c1ccnc(C(C)(C)CCl)n1 + Cl,chlorination of a saturated carbon,-122,-119,20.8
COC(=O)c1ccnc(C(C)(C)C)n1 + ClCl -> COC(=O)c1cc(Cl)nc(C(C)(C)C)n1 + Cl,chlorination of the aromatic ring,-128,-126,22.1
N#CCC(N)O + C -> CCC#N + NCO,exchange of groups with methane,31,21,-3.8
N#CCC(N)O + C -> C#N + CCC(N)O,exchange of groups with methane,44,41,-7.2
N#CCC(N)O + O -> NC(=O)CC(N)O,addition of water to the C≡N bond,-82,-34,5.9
N#CCC(N)O -> N#CC=CN + O,loss of water,27,-21,3.6
COCCOc1cc(O)cc(P(C)C)n1 + ClCl -> COCCOc1cc(O)cc(P(C)CCl)n1 + Cl,chlorination of a saturated carbon,-117,-112,19.6
COCCOc1cc(O)cc(P(C)C)n1 + ClCl -> CP(C)c1cc(O)cc(OCCOCCl)n1 + Cl,chlorination of a saturated carbon,-135,-131,22.9
COCCOc1cc(O)cc(P(C)C)n1 + ClCl -> COCCOc1nc(P(C)C)cc(O)c1Cl + Cl,chlorination of the aromatic ring,-117,-116,20.3
COCCOc1cc(O)cc(P(C)C)n1 + ClCl -> COCCOc1cc(O)c(Cl)c(P(C)C)n1 + Cl,chlorination of the aromatic ring,-121,-118,20.6
CC(=O)CCCc1ccc(C#N)cc1 + C -> CC=O + CCCCc1ccc(C#N)cc1,exchange of groups with methane,44,33,-5.7
CC(=O)CCCc1ccc(C#N)cc1 + [H][H] -> CC(O)CCCc1ccc(C#N)cc1,hydrogenation of the C=O bond,-53,-17,2.9
CC(=O)CCCc1ccc(C#N)cc1 + ClCl -> N#Cc1ccc(CCCC(=O)CCl)cc1 + Cl,chlorination of a saturated carbon,-103,-99,17.3
CC(=O)CCCc1ccc(C#N)cc1 + CO -> COC(C)(O)CCCc1ccc(C#N)cc1,addition of methanol to the carbonyl group,-35,24,-4.3
CN(C)COC(=O)C(O)S(C)(=O)=O + ClCl -> CN(C)COC(=O)C(O)(Cl)S(C)(=O)=O + Cl,chlorination of a saturated carbon,-109,-107,18.8
CN(C)COC(=O)C(O)S(C)(=O)=O + O -> CN(C)CO + CS(=O)(=O)C(O)C(=O)O,hydrolysis of the C(=O)-O bond,31,24,-4.2
CN(C)COC(=O)C(O)S(C)(=O)=O + C -> CC(O)S(C)(=O)=O + CN(C)COC=O,exchange of groups with methane,25,13,-2.2
CN(C)COC(=O)C(O)S(C)(=O)=O + ClCl -> CN(C)COC(=O)C(O)S(=O)(=O)CCl + Cl,chlorination of a saturated carbon,-88,-86,15.0
FC1CCCC(Cc2ccccc2)C1 + O[N+](=O)[O-] -> O=[N+]([O-])c1ccccc1CC1CCCC(F)C1 + O,nitration of the aromatic ring with nitric acid,-117,-109,19.2
FC1CCCC(Cc2ccccc2)C1 + ClCl -> FC1CCCC(Cl)(Cc2ccccc2)C1 + Cl,chlorination of a saturated carbon,-131,-125,21.8
FC1CCCC(Cc2ccccc2)C1 + ClCl -> FC1CCCC(C(Cl)c2ccccc2)C1 + Cl,chlorination of a saturated carbon,-124,-121,21.2
FC1CCCC(Cc2ccccc2)C1 + C -> CC1CCCC(F)C1 + Cc1ccccc1,exchange of groups with methane,13,1,-0.1
O=C1CC(C2CC2)CCN1c1ccccc1 + ClCl -> O=C1CC(C2CC2)CCN1c1ccccc1Cl + Cl,chlorination of the aromatic ring,-123,-120,21.1
O=C1CC(C2CC2)CCN1c1ccccc1 + ClCl -> O=C1CC(C2CC2)C(Cl)CN1c1ccccc1 + Cl,chlorination of a saturated carbon,-126,-123,21.5
O=C1CC(C2CC2)CCN1c1ccccc1 + ClCl -> O=C1C(Cl)C(C2CC2)CCN1c1ccccc1 + Cl,chlorination of a saturated carbon,-114,-111,19.4
O=C1CC(C2CC2)CCN1c1ccccc1 + [H][H] -> CCCC1CCN(c2ccccc2)C(=O)C1,opening of the three-membered ring with hydrogen,-149,-116,20.4
N#CN1CCCCCCC1C(O)C1CCCSc2snnc21 + OO -> N#CN1CCCCCCC1C(O)C1CCCS(=O)c2snnc21 + O,oxidation of the sulfur atom with hydrogen peroxide,-189,-183,32.0
N#CN1CCCCCCC1C(O)C1CCCSc2snnc21 -> N#CN1CCCCCCC1=CC1CCCSc2snnc21 + O,loss of water,46,-5,0.9
N#CN1CCCCCCC1C(O)C1CCCSc2snnc21 + ClCl -> N#CN1CCCCCCC1(Cl)C(O)C1CCCSc2snnc21 + Cl,chlorination of a saturated carbon,-109,-104,18.2
N#CN1CCCCCCC1C(O)C1CCCSc2snnc21 + C -> CC1CCCSc2snnc21 + N#CN1CCCCCCC1CO,exchange of groups with methane,40,25,-4.4